**Reaction energies (calculated, gas phase, 298.15 K, from a machine-learned potential, ±0.7 kcal/mol)**

reaction: type | ΔH (kcal/mol)
CCc1cocc1C(C)=O + chlorine, ClCl -> CCc1coc(Cl)c1C(C)=O + hydrogen chloride, Cl: chlorination of the aromatic ring | -25.8
CCNC(=O)NCS(C)(=O)=O + methane, C -> ethane, CC + CNC(=O)NCS(C)(=O)=O: exchange of groups with methane | 4.8
NCNCNS(=O)(=O)c1[nH]nc(N)c1C(N)=O + methane, C -> Cc1c(N)n[nH]c1S(=O)(=O)NCNCN + formamide, NC=O: exchange of groups with methane | 15.2
FCC=COCCCl -> C=COC=CCF + hydrogen chloride, Cl: loss of hydrogen chloride | 13.6
CC(C)(C)c1cccnc1P(C)(C)=O + methane, C -> ethane, CC + CC(C)c1cccnc1P(C)(C)=O: exchange of groups with methane | -0.2
CSCN(C)C(=O)CC(F)(F)F + water, O -> CNCSC + O=C(O)CC(F)(F)F: hydrolysis of the C(=O)-N bond | 6.7
COC(=O)c1ccc(C2CC2)cc1 + nitric acid, O[N+](=O)[O-] -> COC(=O)c1ccc(C2CC2)c([N+](=O)[O-])c1 + water, O: nitration of the aromatic ring with nitric acid | -26.7
C[Si](C)(C)C1COCC(CCCc2nnco2)C1 + chlorine, ClCl -> C[Si](C)(C)C1COCC(CC(Cl)Cc2nnco2)C1 + hydrogen chloride, Cl: chlorination of a saturated carbon | -29.4
C=C(C)CC(O)O + methane, C -> C=CCC(O)O + ethane, CC: exchange of groups with methane | 6.0
C=CC=CC(=O)S(C)(=O)=O + bromine, BrBr -> CS(=O)(=O)C(=O)C=CC(Br)CBr: addition of bromine to the C=C bond | -22.7
CC(=O)OC=CC(O)C(F)(F)F + water, O -> CC(=O)OCC(O)C(O)C(F)(F)F: addition of water to the C=C bond | -12.9
CC(=O)CNC(C)=O + methane, C -> ethane, CC + CC(=O)CNC=O: exchange of groups with methane | 8.9